**Computed bond dissociation enthalpies of C=CC(CC(=O)O)SC=CCF (gas phase, 298.15 K, ±0.5 kcal/mol)**

bond: radicals formed; bond dissociation enthalpy (kcal/mol)
C-S: C=C[CH]CC(=O)O + FCC=C[S]; 53.4
C-C: C=C[CH]SC=CCF + [CH2]C(=O)O; 68.3
C-H: C=CC(CC(=O)O)SC=C[CH]F + hydrogen atom ([H]); 82.1
C-H: C=C[C](CC(=O)O)SC=CCF + hydrogen atom ([H]); 82.6
C-S: C=CC([S])CC(=O)O + [CH]=CCF; 87.5
C-C: [CH2]C(C=C)SC=CCF + O=[C]O; 92.1
C-H: C=CC([CH]C(=O)O)SC=CCF + hydrogen atom ([H]); 93.9
C-C: vinyl radical ([CH]=C) + O=C(O)C[CH]SC=CCF; 95.0
C-F: [CH2]C=CSC(C=C)CC(=O)O + fluorine atom ([F]); 95.1
C-C: [CH]=CSC(C=C)CC(=O)O + [CH2]F; 102.9
C-H: C=CC(CC(=O)O)S[C]=CCF + hydrogen atom ([H]); 103.9
C-H: C=[C]C(CC(=O)O)SC=CCF + hydrogen atom ([H]); 109.4
C-H: C=CC(CC(=O)O)SC=[C]CF + hydrogen atom ([H]); 109.7
C-O: C=CC(C[C]=O)SC=CCF + hydroxyl radical ([OH]); 109.9
O-H: C=CC(CC([O])=O)SC=CCF + hydrogen atom ([H]); 110.2
C-H: [CH]=CC(CC(=O)O)SC=CCF + hydrogen atom ([H]); 111.0